Tautomeric equilibria (computed, gas phase, 298.15 K, ±0.02 eV)

tautomer A	tautomer B	ΔH (A to B) (eV)	ΔG (A to B) (eV)	B at equilibrium (%)
O=C(O)c1nc2ccccc2[nH]1	O=C(O)C1N=c2ccccc2=N1	1.614	1.585	<1
O=C(O)c1nc2ccccc2[nH]1	OC(O)=C1N=c2ccccc2=N1	1.196	1.220	<1
CCNc1nnc[nH]1	CCNc1nc[nH]n1	-0.326	-0.323	>99
CCNc1nnc[nH]1	CCN=c1[nH]cn[nH]1	0.247	0.197	<1
CCNc1nnc[nH]1	CCNc1ncn[nH]1	-0.295	-0.298	>99
CCNc1nnc[nH]1	CCN=c1nc[nH][nH]1	0.730	0.733	<1
CNC(=O)CS(C)(=O)=O	CNC(O)=CS(C)(=O)=O	0.579	0.617	<1
CNC(=O)CS(C)(=O)=O	CN=C(O)CS(C)(=O)=O	0.574	0.593	<1
CC(C)COC(=O)C(O)S	CC(C)COC(O)C(=O)S	0.386	0.376	<1
CC(C)COC(=O)C(O)S	CC(C)COC(O)=C(O)S	1.209	1.183	<1
CC(C)COC(=O)C(O)S	CC(C)COC(O)C(O)=S	0.575	0.584	<1
Oc1cccc2ccccc12	O=C1CC=Cc2ccccc21	0.378	0.346	<1
CC(C)CNC(=O)C(N)N	CC(C)CNC(O)C(=N)N	0.536	0.550	<1
CC(C)CNC(=O)C(N)N	CC(C)CN=C(O)C(N)N	0.568	0.581	<1
CC(C)CNC(=O)C(N)N	CC(C)CNC(O)=C(N)N	1.182	1.185	<1
C=CC1CC(=O)N(Br)C1	C=CC1C=C(O)N(Br)C1	0.939	0.940	<1
[N-]=[N+]=CC(=O)CCl	[N-]=[N+]=CC(O)=CCl	0.591	0.600	<1